Reaction enthalpies from bond strengths, calculated (isolated molecules, 298.15 K, bond dissociation enthalpies in kJ/mol, ±2 kJ/mol):

CC(=O)C(N)C(=O)OCC=O + ClCl (chlorine) → CC(=O)C(Cl)C(=O)OCC=O + NCl; broken C-N in CC(=O)C(N)C(=O)OCC=O 334.1, Cl-Cl in ClCl (chlorine) 242.0; formed C-Cl in CC(=O)C(Cl)C(=O)OCC=O 299.3, N-Cl in NCl 256.4; ΔH 576.1 - 555.7 = 20.4 kJ/mol

CC(=O)C(N)C(=O)OCO + C (methane) → CO (methanol) + COC(=O)C(N)C(C)=O; broken O-C in CC(=O)C(N)C(=O)OCO 423.4, C-H in C (methane) 438.0; formed O-C in CO (methanol) 384.1, C-H in COC(=O)C(N)C(C)=O 417.7; ΔH 861.4 - 801.8 = 59.6 kJ/mol

CC(=O)C(N)C(=O)OCS + Cl (hydrogen chloride) → CC(=O)Cl (acetyl chloride) + NCC(=O)OCS; broken C-C in CC(=O)C(N)C(=O)OCS 258.1, Cl-H in Cl (hydrogen chloride) 431.1; formed C-Cl in CC(=O)Cl (acetyl chloride) 352.4, C-H in NCC(=O)OCS 335.7; ΔH 689.2 - 688.1 = 1.1 kJ/mol

CC(=O)COC(=O)C(C)N + O (water) → CC(=O)COC(=O)C(C)O + N (ammonia); broken C-N in CC(=O)COC(=O)C(C)N 336.0, O-H in O (water) 496.4; formed C-O in CC(=O)COC(=O)C(C)O 374.8, N-H in N (ammonia) 448.6; ΔH 832.4 - 823.4 = 9.0 kJ/mol